Calculated enthalpies of isomers (isolated molecules, 298.15 K)

**C15H21F3N2O4 (±1 kcal/mol)**

isomer: relative enthalpy (kcal/mol)
OCC[C@H]1OC[C@@H]([C@@H](O)c2cn[nH]c2)[C@]2(OC(F)(F)F)CCC[C@H]12: 0.0
OC[C@H]([C@H]1C[C@]2(O)C[C@H](O)[C@]2(CNc2cc[nH]c2)CO1)C(F)(F)F: 12.7
O=C[C@H]1[C@H](CO[C@@H]2CCC[C@@H]2/C=N\O)N[C@]2(OC(F)(F)F)CC[C@H]12: 44.2

**C5H8N2O3 (±0.5 kcal/mol)**

CC(=O)NC(=O)CC(N)=O: 0.0
NC(=O)[C@H]1COC(=O)[C@@H]1N: 13.4
COC[C@H]1NC(=O)NC1=O: 17.6
NC(=O)/C=C/OCC(N)=O: 27.5
NC(=O)[C@H]1NC(=O)[C@H]1CO: 28.9
CC(=O)N[C@H]1O[C@@H]1C(N)=O: 34.9
N#CCOC(=O)NCCO: 36.6
CO[C@H](N)C(=O)OCC#N: 53.6
NC/C=C/C(=O)C[N+](=O)[O-]: 115.0
O=C[C@H]1CCN([N+](=O)[O-])C1: 115.9
CC(=O)C/C=C\N[N+](=O)[O-]: 117.3
NC/C=C/[C@H](C=O)[N+](=O)[O-]: 121.6